# Conformers of COC(=O)COC(=O)NCc1ccccc1, calculated (isolated molecules, atoms numbered as in the SMILES, hydrogens last, from a machine-learned potential, ±0.1 kcal/mol)

conformer	shape	relative energy (kcal/mol)
1	C1-O2-C3-O4 -1°; O2-C3-C5-O6 -174°; C3-C5-O6-C7 70°; C5-O6-C7-O8 10°; O6-C7-N9-C10 168°	0.00
2	C1-O2-C3-O4 4°; O2-C3-C5-O6 10°; C3-C5-O6-C7 68°; C5-O6-C7-O8 9°; O6-C7-N9-C10 166°	0.83
3	C1-O2-C3-O4 -1°; O2-C3-C5-O6 -174°; C3-C5-O6-C7 73°; C5-O6-C7-O8 6°; O6-C7-N9-C10 -170°	1.15
4	C1-O2-C3-O4 1°; O2-C3-C5-O6 172°; C3-C5-O6-C7 -73°; C5-O6-C7-O8 -5°; O6-C7-N9-C10 -13°	1.40
5	C1-O2-C3-O4 -3°; O2-C3-C5-O6 -11°; C3-C5-O6-C7 -71°; C5-O6-C7-O8 -3°; O6-C7-N9-C10 169°	1.66